# Bond strengths (calculated, isolated molecules, 298.15 K, some bonds left out, ±0.019 eV)

## COC(=O)C(C)=[N+]=[N-]

bond: radicals formed; bond dissociation enthalpy (eV)
- C-O: methyl radical, [CH3] + CC(=[N+]=[N-])C([O])=O; 3.726
- C-H: [CH2]C(=[N+]=[N-])C(=O)OC + hydrogen atom, [H]; 3.845
- C-C: COC(=O)[C]=[N+]=[N-] + methyl radical, [CH3]; 4.155
- C-H: [CH2]OC(=O)C(C)=[N+]=[N-] + hydrogen atom, [H]; 4.299

## COC(C)=[N+]=[N-]

- C-O: methyl radical, [CH3] + CC([O])=[N+]=[N-]; 1.138
- C-H: [CH2]C(=[N+]=[N-])OC + hydrogen atom, [H]; 2.790
- C-C: CO[C]=[N+]=[N-] + methyl radical, [CH3]; 3.254
- C-H: [CH2]OC(C)=[N+]=[N-] + hydrogen atom, [H]; 4.232

## CS(=O)(=O)CC=[N+]=[N-]

- C-S: C[S](=O)=O + [CH2]C=[N+]=[N-]; 2.341
- C-S: methyl radical, [CH3] + [N-]=[N+]=CC[S](=O)=O; 3.071
- C-H: CS(=O)(=O)[CH]C=[N+]=[N-] + hydrogen atom, [H]; 3.623
- C-C: [CH2]S(C)(=O)=O + [CH]=[N+]=[N-]; 3.872
- C-H: CS(=O)(=O)C[C]=[N+]=[N-] + hydrogen atom, [H]; 4.246
- C-H: [CH2]S(=O)(=O)CC=[N+]=[N-] + hydrogen atom, [H]; 4.541

## CSC(C)=[N+]=[N-]

- C-S: methyl radical, [CH3] + CC([S])=[N+]=[N-]; 2.287
- C-H: [CH2]C(=[N+]=[N-])SC + hydrogen atom, [H]; 3.196
- C-C: CS[C]=[N+]=[N-] + methyl radical, [CH3]; 3.279
- C-H: [CH2]SC(C)=[N+]=[N-] + hydrogen atom, [H]; 4.136

## [N-]=[N+]=CCB(O)O

- C-H: [N-]=[N+]=C[CH]B(O)O + hydrogen atom, [H]; 3.369
- C-C: [CH]=[N+]=[N-] + [CH2]B(O)O; 3.556
- C-B: [CH2]C=[N+]=[N-] + O[B]O; 3.713
- C-H: [N-]=[N+]=[C]CB(O)O + hydrogen atom, [H]; 4.055
- O-H: [N-]=[N+]=CCB([O])O + hydrogen atom, [H]; 4.918
- B-O: [N-]=[N+]=CC[B]O + hydroxyl radical, [OH]; 6.520

## [N-]=[N+]=CCC=O

- C-C: [CH2]C=[N+]=[N-] + formyl radical, [CH]=O; 2.785
- C-H: [N-]=[N+]=C[CH]C=O + hydrogen atom, [H]; 3.129
- C-C: [CH]=[N+]=[N-] + [CH2]C=O; 3.385
- C-H: [N-]=[N+]=CC[C]=O + hydrogen atom, [H]; 3.855
- C-H: [N-]=[N+]=[C]CC=O + hydrogen atom, [H]; 4.173